# Electron affinities of radicals, calculated (gas phase, 298.15 K, from a machine-learned potential, ±2 kJ/mol)

radical	anion	electron affinity (kJ/mol)
O=P(O)(O)OC1CCCC1[S]	O=P(O)(O)OC1CCCC1[S-]	308
[O]P(=O)(O)C1CCCC1c1ccccc1	O=P([O-])(O)C1CCCC1c1ccccc1	420
[O]P(=O)(O)OC1CCCC1Cc1ccccc1	O=P([O-])(O)OC1CCCC1Cc1ccccc1	433
[O]P(=O)(O)OC1CCCC1S	O=P([O-])(O)OC1CCCC1S	442